Enthalpies of homolysis of O=C(O)C1CCC1=O (calculated, gas phase, 298.15 K, machine-learned potential, ±0.02 eV)

bond: radicals formed; enthalpy of homolysis (eV)
C-O: O=[C]C1CCC1=O + [OH] (hydroxyl radical); 4.742
C-C: O=[C]O + O=C1[CH]CC1; 3.683
O-H: [O]C(=O)C1CCC1=O + [H] (hydrogen atom); 4.791
C-H: O=C(O)[C]1CCC1=O + [H] (hydrogen atom); 3.967
C-H: O=C(O)C1[CH]CC1=O + [H] (hydrogen atom); 4.438
C-H: O=C(O)C1C[CH]C1=O + [H] (hydrogen atom); 4.046